# Conformers (computed, gas phase, atoms numbered as in the SMILES, hydrogens last, from a machine-learned potential, ±0.1 kcal/mol)

## CO/C(CC(=O)O)=N\C[SiH3]

{"conformer": "1", "shape": "C1-O2-C3-C4 2°; O2-C3-C4-C5 -180°; C3-C4-C5-O6 179°; C4-C5-O7-H16 0°; C3-N8-C9-Si10 89°; hydrogen bond O7-H···N8 1.68 Å", "relative_energy_kcal_per_mol": 0.00}
{"conformer": "2", "shape": "C1-O2-C3-C4 0°; O2-C3-C4-C5 -180°; C3-C4-C5-O6 180°; C4-C5-O7-H16 0°; C3-N8-C9-Si10 180°; hydrogen bond O7-H···N8 1.68 Å", "relative_energy_kcal_per_mol": 2.01}
{"conformer": "3", "shape": "C1-O2-C3-C4 0°; O2-C3-C4-C5 79°; C3-C4-C5-O6 -12°; C4-C5-O7-H16 180°; C3-N8-C9-Si10 -89°", "relative_energy_kcal_per_mol": 2.74}
{"conformer": "4", "shape": "C1-O2-C3-C4 -3°; O2-C3-C4-C5 80°; C3-C4-C5-O6 -13°; C4-C5-O7-H16 180°; C3-N8-C9-Si10 91°", "relative_energy_kcal_per_mol": 2.75}

## C[C@@H](CCCO)OC(=O)CCC#N

{"conformer": "1", "shape": "C1-C2-C3-C4 -164°; C2-C3-C4-C5 -55°; C3-C4-C5-O6 -55°; C4-C5-O6-H24 68°; C1-C2-O7-C8 86°", "relative_energy_kcal_per_mol": 0.00}
{"conformer": "2", "shape": "C1-C2-C3-C4 56°; C2-C3-C4-C5 62°; C3-C4-C5-O6 48°; C4-C5-O6-H24 63°; C1-C2-O7-C8 164°", "relative_energy_kcal_per_mol": 0.13}
{"conformer": "3", "shape": "C1-C2-C3-C4 -177°; C2-C3-C4-C5 178°; C3-C4-C5-O6 -178°; C4-C5-O6-H24 -63°; C1-C2-O7-C8 83°", "relative_energy_kcal_per_mol": 0.96}
{"conformer": "4", "shape": "C1-C2-C3-C4 61°; C2-C3-C4-C5 178°; C3-C4-C5-O6 64°; C4-C5-O6-H24 -179°; C1-C2-O7-C8 157°", "relative_energy_kcal_per_mol": 1.03}
{"conformer": "5", "shape": "C1-C2-C3-C4 176°; C2-C3-C4-C5 60°; C3-C4-C5-O6 179°; C4-C5-O6-H24 -60°; C1-C2-O7-C8 84°", "relative_energy_kcal_per_mol": 1.41}

## c1nc(NC[C@@]23CCC[C@@H]2CCN3)ns1

{"conformer": "1", "shape": "N2-C3-N4-C5 -167°; C3-N4-C5-C6 -174°; N4-C5-C6-C7 63°", "relative_energy_kcal_per_mol": 0.00}
{"conformer": "2", "shape": "N2-C3-N4-C5 171°; C3-N4-C5-C6 -86°; N4-C5-C6-C7 179°", "relative_energy_kcal_per_mol": 1.02}
{"conformer": "3", "shape": "N2-C3-N4-C5 -179°; C3-N4-C5-C6 97°; N4-C5-C6-C7 61°", "relative_energy_kcal_per_mol": 1.17}
{"conformer": "4", "shape": "N2-C3-N4-C5 23°; C3-N4-C5-C6 -175°; N4-C5-C6-C7 63°", "relative_energy_kcal_per_mol": 1.17}
{"conformer": "5", "shape": "N2-C3-N4-C5 165°; C3-N4-C5-C6 168°; N4-C5-C6-C7 62°", "relative_energy_kcal_per_mol": 1.34}

## c1nc(NC[C@@]23CCC[C@H]2CCN3)ns1

{"conformer": "1", "shape": "N2-C3-N4-C5 -167°; C3-N4-C5-C6 -174°; N4-C5-C6-C7 77°", "relative_energy_kcal_per_mol": 0.00}
{"conformer": "2", "shape": "N2-C3-N4-C5 -23°; C3-N4-C5-C6 -97°; N4-C5-C6-C7 73°", "relative_energy_kcal_per_mol": 0.95}
{"conformer": "3", "shape": "N2-C3-N4-C5 21°; C3-N4-C5-C6 -174°; N4-C5-C6-C7 77°", "relative_energy_kcal_per_mol": 1.27}
{"conformer": "4", "shape": "N2-C3-N4-C5 173°; C3-N4-C5-C6 106°; N4-C5-C6-C7 75°", "relative_energy_kcal_per_mol": 1.29}

## C#Cn1cnc([C@@](C)(C[N+](=O)[O-])[C@@H]2SCO[C@@H]2Br)c1[Si](C)(C)C

{"conformer": "1", "shape": "N5-C6-C7-C8 -175°; C6-C7-C9-N10 -75°; C7-C9-N10-O11 72°; C6-C7-C13-S14 168°; C6-C19-Si20-C21 2°", "relative_energy_kcal_per_mol": 0.00}
{"conformer": "2", "shape": "N5-C6-C7-C8 153°; C6-C7-C9-N10 46°; C7-C9-N10-O11 84°; C6-C7-C13-S14 171°; C6-C19-Si20-C21 -164°", "relative_energy_kcal_per_mol": 1.74}
{"conformer": "3", "shape": "N5-C6-C7-C8 -24°; C6-C7-C9-N10 66°; C7-C9-N10-O11 -84°; C6-C7-C13-S14 172°; C6-C19-Si20-C21 -4°", "relative_energy_kcal_per_mol": 1.85}
{"conformer": "4", "shape": "N5-C6-C7-C8 178°; C6-C7-C9-N10 51°; C7-C9-N10-O11 -104°; C6-C7-C13-S14 166°; C6-C19-Si20-C21 116°", "relative_energy_kcal_per_mol": 2.62}
{"conformer": "5", "shape": "N5-C6-C7-C8 169°; C6-C7-C9-N10 -64°; C7-C9-N10-O11 88°; C6-C7-C13-S14 -168°; C6-C19-Si20-C21 -68°", "relative_energy_kcal_per_mol": 3.29}

## C#Cn1cnc([C@@](C)(C[N+](=O)[O-])[C@@H]2SCO[C@H]2Br)c1[Si](C)(C)C

{"conformer": "1", "shape": "N5-C6-C7-C8 8°; C6-C7-C9-N10 -43°; C7-C9-N10-O11 107°; C6-C7-C13-S14 -174°; C6-C19-Si20-C21 -115°", "relative_energy_kcal_per_mol": 0.00}
{"conformer": "2", "shape": "N5-C6-C7-C8 115°; C6-C7-C9-N10 44°; C7-C9-N10-O11 63°; C6-C7-C13-S14 -172°; C6-C19-Si20-C21 116°", "relative_energy_kcal_per_mol": 1.08}
{"conformer": "3", "shape": "N5-C6-C7-C8 -151°; C6-C7-C9-N10 -169°; C7-C9-N10-O11 103°; C6-C7-C13-S14 69°; C6-C19-Si20-C21 -5°", "relative_energy_kcal_per_mol": 1.55}